## Bond dissociation enthalpy by substituent (computed, gas phase, 298.15 K, machine-learned potential, ±2 kJ/mol)

substituent: molecule | product | bond dissociation enthalpy (kJ/mol)
fluoro: C=CCC(F)OC(C)=O | C=CCC([O])F + C[C]=O | 400.5
H: C=CCCOC(C)=O | C=CCC[O] + C[C]=O | 418.3
vinyl: C=CCC(C=C)OC(C)=O | C=CCC([O])C=C + C[C]=O | 420.8
4-aminophenyl: C=CCC(OC(C)=O)c1ccc(N)cc1 | C=CCC([O])c1ccc(N)cc1 + C[C]=O | 420.9
ethyl: C=CCC(CC)OC(C)=O | C=CCC([O])CC + C[C]=O | 422.4
cyano: C=CCC(C#N)OC(C)=O | C=CCC([O])C#N + C[C]=O | 422.4
methyl: C=CCC(C)OC(C)=O | C=CCC(C)[O] + C[C]=O | 423.2

cyclopropyl: Oc1cccnc1C1CC1 | Oc1[c]ccnc1C1CC1 + [H] | 470.4
ethyl: CCc1ncccc1O | CCc1ncc[c]c1O + [H] | 471.0
vinyl: C=Cc1ncccc1O | C=Cc1ncc[c]c1O + [H] | 471.1
amino: Nc1ncccc1O | Nc1ncc[c]c1O + [H] | 472.1
diazomethyl: [N-]=[N+]=Cc1ncccc1O | [N-]=[N+]=Cc1ncc[c]c1O + [H] | 472.2
H: 3-hydroxypyridine, Oc1cccnc1 | Oc1[c]ccnc1 + [H] | 473.0
hydroxymethyl: OCc1ncccc1O | OCc1ncc[c]c1O + [H] | 474.5
4-methylphenyl: Cc1ccc(-c2ncccc2O)cc1 | Cc1ccc(-c2ncc[c]c2O)cc1 + [H] | 477.8
phenyl: Oc1cccnc1-c1ccccc1 | Oc1[c]ccnc1-c1ccccc1 + [H] | 478.0
methylthio: CSc1ncccc1O | CSc1ncc[c]c1O + [H] | 478.4
2-oxopropyl: CC(=O)Cc1ncccc1O | CC(=O)Cc1ncc[c]c1O + [H] | 478.5
phosphono: O=P(O)(O)c1ncccc1O | O=P(O)(O)c1ncc[c]c1O + [H] | 479.1
bromo: Oc1cccnc1Br | Oc1[c]ccnc1Br + [H] | 479.2
ethynyl: C#Cc1ncccc1O | C#Cc1ncc[c]c1O + [H] | 479.3
carbamoyl: NC(=O)c1ncccc1O | NC(=O)c1ncc[c]c1O + [H] | 479.7
formyl: O=Cc1ncccc1O | O=Cc1ncc[c]c1O + [H] | 479.9
chloro: Oc1cccnc1Cl | Oc1[c]ccnc1Cl + [H] | 480.0
phenoxy: Oc1cccnc1Oc1ccccc1 | Oc1[c]ccnc1Oc1ccccc1 + [H] | 480.4
carboxy: O=C(O)c1ncccc1O | O=C(O)c1ncc[c]c1O + [H] | 481.2
methylsulfonyloxy: CS(=O)(=O)Oc1ncccc1O | CS(=O)(=O)Oc1ncc[c]c1O + [H] | 481.6

vinyl: C=CCOC(=O)C(O)F | C=C[CH]OC(=O)C(O)F + [H] | 352.8
ethynyl: C#CCOC(=O)C(O)F | C#C[CH]OC(=O)C(O)F + [H] | 369.8
formyl: O=CCOC(=O)C(O)F | O=C[CH]OC(=O)C(O)F + [H] | 380.9
carboxy: O=C(O)COC(=O)C(O)F | O=C(O)[CH]OC(=O)C(O)F + [H] | 396.0
carbamoyl: NC(=O)COC(=O)C(O)F | NC(=O)[CH]OC(=O)C(O)F + [H] | 397.1
methoxycarbonyl: COC(=O)COC(=O)C(O)F | COC(=O)[CH]OC(=O)C(O)F + [H] | 397.6
dimethylamino: CN(C)COC(=O)C(O)F | CN(C)[CH]OC(=O)C(O)F + [H] | 404.2
cyclopropyl: O=C(OCC1CC1)C(O)F | O=C(O[CH]C1CC1)C(O)F + [H] | 405.5
mercapto: O=C(OCS)C(O)F | O=C(O[CH]S)C(O)F + [H] | 409.8
methyl: CCOC(=O)C(O)F | C[CH]OC(=O)C(O)F + [H] | 412.6
hydroxy: O=C(OCO)C(O)F | O=C(O[CH]O)C(O)F + [H] | 413.5
ethyl: CCCOC(=O)C(O)F | CC[CH]OC(=O)C(O)F + [H] | 413.9
tert-butyl: CC(C)(C)COC(=O)C(O)F | CC(C)(C)[CH]OC(=O)C(O)F + [H] | 416.4
H: COC(=O)C(O)F | [CH2]OC(=O)C(O)F + [H] | 420.1
chloro: O=C(OCCl)C(O)F | O=C(O[CH]Cl)C(O)F + [H] | 420.6
methylsulfonyl: CS(=O)(=O)COC(=O)C(O)F | CS(=O)(=O)[CH]OC(=O)C(O)F + [H] | 421.0
hydroxymethyl: O=C(OCCO)C(O)F | O=C(O[CH]CO)C(O)F + [H] | 422.6
trifluoromethyl: O=C(OCC(F)(F)F)C(O)F | O=C(O[CH]C(F)(F)F)C(O)F + [H] | 423.0
acetoxy: CC(=O)OCOC(=O)C(O)F | CC(=O)O[CH]OC(=O)C(O)F + [H] | 423.2
fluoro: O=C(OCF)C(O)F | O=C(O[CH]F)C(O)F + [H] | 427.9